**Isomers, computed (gas phase, 298.15 K, ±0.2 kcal/mol)**

C10H14N4O2S:

isomer	enthalpy above the lowest of these (kcal/mol)
CC(=O)N1CC[C@H](/C=N/c2nc(CO)ns2)C1	0.0
CC(=O)N1CC[C@H](/C=N\c2nc(CO)ns2)C1	1.9

C6H12ClNO2Si:

isomer	enthalpy above the lowest of these (kcal/mol)
C[Si](C)(CCl)[C@H]1C[C@H]1[N+](=O)[O-]	0.0
C[Si](C)(CCl)[C@H]1C[C@@H]1[N+](=O)[O-]	0.1